Conformers, calculated (gas phase, atoms numbered as in the SMILES, hydrogens last, ±0.004 eV)

C#CC(=C)CO/C=C/C(F)F:

conformer: shape, relative energy (eV)
- 1: C2-C3-C5-O6 180°; C3-C5-O6-C7 180°; C5-O6-C7-C8 0°; C7-C8-C9-F10 -121°, 0.000
- 2: C2-C3-C5-O6 174°; C3-C5-O6-C7 -81°; C5-O6-C7-C8 6°; C7-C8-C9-F10 -121°, 0.015
- 3: C2-C3-C5-O6 63°; C3-C5-O6-C7 -177°; C5-O6-C7-C8 -1°; C7-C8-C9-F10 -121°, 0.037
- 4: C2-C3-C5-O6 -180°; C3-C5-O6-C7 -180°; C5-O6-C7-C8 -1°; C7-C8-C9-F10 -123°, 0.043
- 5: C2-C3-C5-O6 174°; C3-C5-O6-C7 -80°; C5-O6-C7-C8 5°; C7-C8-C9-F10 -4°, 0.059

19
C#CC(=C)CO/C=C/C(F)F conformer 1, 0.000 eV
C 1.1428 2.4967 -3.1176
C 0.4440 2.2318 -2.1696
C -0.3458 1.8567 -1.0375
C -1.3292 2.6308 -0.5684
C 0.0326 0.5318 -0.4403
O -0.7985 0.2608 0.6723
C -0.5704 -0.9011 1.3074
C 0.3429 -1.8307 1.0165
C 0.4207 -3.0457 1.8545
F 1.6564 -3.1671 2.4194
F 0.2471 -4.1670 1.0977
H 1.7440 2.7514 -3.9547
H -1.5522 3.5736 -1.0431
H -1.9098 2.3241 0.2866
H 1.0804 0.5529 -0.1265
H -0.0788 -0.2569 -1.1901
H -1.2503 -1.0204 2.1404
H 1.0411 -1.7569 0.1970
H -0.3169 -3.0650 2.6559

19
C#CC(=C)CO/C=C/C(F)F conformer 2, 0.015 eV
C 0.0908 -2.9912 2.3780
C 0.1489 -1.8344 2.0370
C 0.2807 -0.4870 1.5772
C -0.5221 0.4943 1.9984
C 1.4109 -0.2783 0.5983
O 1.4546 1.0261 0.0485
C 0.6192 1.2863 -0.9764
C -0.3333 0.5025 -1.4848
C -1.1206 0.9861 -2.6382
F -2.4501 1.0211 -2.3360
F -1.0030 0.1335 -3.6965
H 0.0176 -4.0023 2.6930
H -0.3985 1.5011 1.6296
H -1.3089 0.2944 2.7089
H 1.3540 -1.0205 -0.2012
H 2.3607 -0.4111 1.1133
H 0.8123 2.2713 -1.3801
H -0.5859 -0.4719 -1.0943
H -0.8273 1.9798 -2.9748

19
C#CC(=C)CO/C=C/C(F)F conformer 3, 0.037 eV
C -3.3060 -1.1945 1.5344
C -2.1160 -1.3826 1.4631
C -0.7045 -1.5770 1.3386
C -0.0372 -2.4425 2.1106
C -0.0075 -0.7769 0.2805
O -0.1422 0.6015 0.6094
C 0.3852 1.4670 -0.2705
C 1.0310 1.1921 -1.4074
C 1.5354 2.3068 -2.2355
F 0.9888 2.2704 -3.4850
F 2.8835 2.2028 -2.4183
H -4.3522 -1.0325 1.6118
H -0.5474 -3.0357 2.8541
H 1.0305 -2.5656 2.0012
H -0.4626 -0.9559 -0.6973
H 1.0500 -1.0452 0.2382
H 0.2271 2.4867 0.0543
H 1.2136 0.1932 -1.7729
H 1.3304 3.2880 -1.8092

19
C#CC(=C)CO/C=C/C(F)F conformer 4, 0.043 eV
C -3.5149 1.5062 1.6196
C -2.5918 0.7281 1.6232
C -1.4738 -0.1623 1.5627
C -1.2792 -1.1272 2.4668
C -0.5532 0.0913 0.4031
O 0.5061 -0.8428 0.4274
C 1.4173 -0.7318 -0.5579
C 1.4209 0.1510 -1.5593
C 2.5005 0.1518 -2.5808
F 3.1026 1.3763 -2.6211
F 3.4675 -0.7561 -2.2863
H -4.3349 2.1803 1.6384
H -1.9757 -1.2626 3.2797
H -0.4254 -1.7812 2.3924
H -0.1562 1.1093 0.4631
H -1.1103 0.0026 -0.5345
H 2.1934 -1.4741 -0.4549
H 0.6562 0.9005 -1.6907
H 2.1508 -0.0594 -3.5909

CC(=O)CCc1cccc(S(C)(=O)=O)c1:

- 1: C1-C2-C4-C5 -162°; C2-C4-C5-C6 72°; C4-C5-C6-C7 -96°; C9-C10-S11-C12 -88°, 0.000
- 2: C1-C2-C4-C5 -162°; C2-C4-C5-C6 72°; C4-C5-C6-C7 -99°; C9-C10-S11-C12 -86°, 0.000
- 3: C1-C2-C4-C5 -163°; C2-C4-C5-C6 72°; C4-C5-C6-C7 -98°; C9-C10-S11-C12 86°, 0.020
- 4: C1-C2-C4-C5 178°; C2-C4-C5-C6 -180°; C4-C5-C6-C7 -93°; C9-C10-S11-C12 -92°, 0.036
- 5: C1-C2-C4-C5 174°; C2-C4-C5-C6 179°; C4-C5-C6-C7 -102°; C9-C10-S11-C12 -87°, 0.037

O=N[C@H](O)C[SiH3]:

- 1: O1-N2-C3-O4 -1°; N2-C3-O4-H8 6°; N2-C3-C5-Si6 180°; hydrogen bond O4-H···O1 1.91 Å, 0.000
- 2: O1-N2-C3-O4 -8°; N2-C3-O4-H8 16°; N2-C3-C5-Si6 77°; hydrogen bond O4-H···O1 1.94 Å, 0.022
- 3: O1-N2-C3-O4 -2°; N2-C3-O4-H8 7°; N2-C3-C5-Si6 -53°; hydrogen bond O4-H···O1 1.93 Å, 0.029
- 4: O1-N2-C3-O4 -154°; N2-C3-O4-H8 64°; N2-C3-C5-Si6 173°, 0.126
- 5: O1-N2-C3-O4 -147°; N2-C3-O4-H8 -65°; N2-C3-C5-Si6 -70°, 0.163

13
O=N[C@H](O)C[SiH3] conformer 1, 0.000 eV
O 2.0743 0.7019 2.0763
N 0.8825 0.8049 1.9207
C 0.3464 -0.1482 0.8932
O 1.3371 -0.9269 0.3205
C -0.3947 0.6826 -0.1396
Si -1.1270 -0.3677 -1.5159
H -0.3585 -0.7580 1.4720
H 2.1524 -0.7267 0.8056
H 0.2959 1.4128 -0.5686
H -1.1940 1.2370 0.3557
H -1.8920 -1.4784 -0.9142
H -0.0796 -0.9078 -2.3963
H -2.0429 0.4745 -2.3096

13
O=N[C@H](O)C[SiH3] conformer 2, 0.022 eV
O -0.0527 -2.5468 -0.2523
N 0.3011 -1.7724 0.6014
C -0.6280 -0.6003 0.7410
O -1.5943 -0.5660 -0.2505
C 0.2109 0.6644 0.7446
Si 0.8063 1.1605 -0.9726
H -1.0668 -0.7834 1.7312
H -1.6010 -1.4470 -0.6551
H 1.0607 0.5224 1.4141
H -0.3884 1.4772 1.1564
H -0.2608 1.8207 -1.7413
H 1.2804 -0.0311 -1.7032
H 1.9323 2.1018 -0.8137

13
O=N[C@H](O)C[SiH3] conformer 3, 0.029 eV
O 2.5284 0.7098 -0.5441
N 1.3405 0.8784 -0.4216
C 0.7467 0.0863 0.6994
O 1.6713 -0.7201 1.3378
C -0.4182 -0.7015 0.1238
Si -1.6955 0.3174 -0.8128
H 0.3734 0.8738 1.3674
H 2.5341 -0.4940 0.9581
H -0.9130 -1.2008 0.9576
H -0.0181 -1.4869 -0.5211
H -1.2365 0.6527 -2.1707
H -1.9763 1.5601 -0.0665
H -2.9367 -0.4750 -0.9074

13
O=N[C@H](O)C[SiH3] conformer 4, 0.126 eV
O 2.5947 1.2241 0.7835
N 1.5232 1.6592 0.4411
C 0.7002 0.6317 -0.2860
O -0.1985 1.2864 -1.1297
C -0.0873 -0.1375 0.7500
Si -1.3167 -1.3295 -0.0286
H 1.4000 -0.0115 -0.8279
H 0.2890 1.7758 -1.7961
H 0.6094 -0.6911 1.3808
H -0.6198 0.5738 1.3860
H -0.6381 -2.0866 -1.0996
H -2.4807 -0.6221 -0.5836
H -1.7753 -2.2726 1.0102

Cc1ccc(O[C@H](N)c2nc(Br)nn2CCNN)nc1F:

- 1: C4-C5-O6-C7 -175°; C5-O6-C7-N8 -75°; O6-C7-N8-H28 79°; O6-C7-C9-N10 -122°; N13-N14-C15-C16 -75°, 0.000
- 2: C4-C5-O6-C7 -174°; C5-O6-C7-N8 -173°; O6-C7-N8-H28 58°; O6-C7-C9-N10 33°; N13-N14-C15-C16 -86°, 0.019
- 3: C4-C5-O6-C7 -172°; C5-O6-C7-N8 -76°; O6-C7-N8-H28 -162°; O6-C7-C9-N10 -122°; N13-N14-C15-C16 -51°, 0.046
- 4: C4-C5-O6-C7 147°; C5-O6-C7-N8 -93°; O6-C7-N8-H28 141°; O6-C7-C9-N10 118°; N13-N14-C15-C16 86°, 0.062
- 5: C4-C5-O6-C7 2°; C5-O6-C7-N8 -171°; O6-C7-N8-H28 -68°; O6-C7-C9-N10 -138°; N13-N14-C15-C16 -80°, 0.106

c1cnc2cc(C[C@H]3CCCCCO3)c3nnoc3c2c1:

- 1: C5-C6-C7-C8 -87°; C6-C7-C8-C9 176°, 0.000
- 2: C5-C6-C7-C8 108°; C6-C7-C8-C9 178°, 0.015
- 3: C5-C6-C7-C8 81°; C6-C7-C8-C9 57°, 0.027
- 4: C5-C6-C7-C8 -86°; C6-C7-C8-C9 -64°, 0.041
- 5: C5-C6-C7-C8 14°; C6-C7-C8-C9 166°, 0.064

C=C[C@H](Cl)S/C=C\CCl:

- 1: C1-C2-C3-Cl4 4°; C2-C3-S5-C6 57°; C3-S5-C6-C7 -147°; C6-C7-C8-Cl9 124°, 0.000
- 2: C1-C2-C3-Cl4 -119°; C2-C3-S5-C6 -178°; C3-S5-C6-C7 144°; C6-C7-C8-Cl9 -127°, 0.003
- 3: C1-C2-C3-Cl4 6°; C2-C3-S5-C6 61°; C3-S5-C6-C7 156°; C6-C7-C8-Cl9 93°, 0.003
- 4: C1-C2-C3-Cl4 10°; C2-C3-S5-C6 -166°; C3-S5-C6-C7 149°; C6-C7-C8-Cl9 -126°, 0.016
- 5: C1-C2-C3-Cl4 4°; C2-C3-S5-C6 59°; C3-S5-C6-C7 180°; C6-C7-C8-Cl9 -120°, 0.024

17
C=C[C@H](Cl)S/C=C\CCl conformer 1, 0.000 eV
C 1.1544 -2.0397 -1.4979
C 0.2890 -1.0506 -1.6978
C 0.6184 0.3952 -1.8937
Cl 2.3782 0.7078 -1.9443
S -0.2171 1.4406 -0.6743
C 0.3938 0.7137 0.7979
C -0.3023 0.6327 1.9353
C -1.7139 1.0671 2.0971
Cl -2.7048 -0.2914 2.7261
H 0.7981 -3.0489 -1.3564
H 2.2198 -1.8671 -1.4750
H -0.7764 -1.2484 -1.7088
H 0.2287 0.7508 -2.8456
H 1.4221 0.3783 0.7529
H 0.1830 0.2198 2.8103
H -1.8146 1.8704 2.8214
H -2.1566 1.3698 1.1528

17
C=C[C@H](Cl)S/C=C\CCl conformer 2, 0.003 eV
C 2.9419 -0.5947 -1.7830
C 2.4828 -0.8151 -0.5538
C 1.5498 0.1229 0.1307
Cl 2.3272 0.7539 1.6294
S 0.0156 -0.7572 0.4863
C -0.9210 0.5391 1.2028
C -2.2392 0.6852 1.0357
C -3.0849 -0.1698 0.1626
Cl -4.0374 0.8537 -0.9619
H 3.6106 -1.2940 -2.2621
H 2.6600 0.2898 -2.3377
H 2.7677 -1.6963 0.0074
H 1.3390 0.9948 -0.4812
H -0.3707 1.1941 1.8661
H -2.7429 1.4782 1.5736
H -2.4878 -0.8412 -0.4473
H -3.8107 -0.7434 0.7324

17
C=C[C@H](Cl)S/C=C\CCl conformer 3, 0.003 eV
C 2.6740 0.8444 1.2323
C 1.4674 1.4037 1.2175
C 0.1964 0.7932 1.7181
Cl 0.4515 -0.7680 2.5451
S -1.0513 0.6728 0.4112
C -0.2135 -0.3708 -0.7118
C -0.8419 -1.1276 -1.6176
C -2.3191 -1.2361 -1.7287
Cl -2.9700 -0.0558 -2.9248
H 3.5239 1.3780 0.8334
H 2.8377 -0.1396 1.6459
H 1.3257 2.3916 0.7956
H -0.2686 1.4481 2.4523
H 0.8673 -0.3302 -0.6711
H -0.2435 -1.6769 -2.3319
H -2.8081 -1.0122 -0.7847
H -2.6278 -2.2144 -2.0810

17
C=C[C@H](Cl)S/C=C\CCl conformer 4, 0.016 eV
C -1.8185 1.0561 3.0687
C -0.9860 1.2198 2.0454
C -1.1681 0.6765 0.6631
Cl -2.7931 -0.0163 0.3837
S 0.1387 -0.5376 0.3712
C -0.0067 -0.6977 -1.3685
C 1.0141 -0.9821 -2.1830
C 2.4262 -1.1388 -1.7487
Cl 3.4900 -0.0642 -2.7148
H -1.5846 1.4851 4.0314
H -2.7404 0.5035 2.9673
H -0.0642 1.7755 2.1702
H -1.0618 1.4689 -0.0740
H -1.0150 -0.6173 -1.7549
H 0.8120 -1.1156 -3.2379
H 2.5646 -0.8672 -0.7061
H 2.7928 -2.1484 -1.9132